Reaction enthalpies from bond strengths, calculated (gas phase, 298.15 K, bond dissociation enthalpies in kcal/mol, from a machine-learned potential, ±0.5 kcal/mol)

CC(=O)OCC(N)CC1CC1 + Cl (hydrogen chloride) → CC(=O)OCC(Cl)CC1CC1 + N (ammonia)
Broken: C-N in CC(=O)OCC(N)CC1CC1 87.4, Cl-H in Cl (hydrogen chloride) 103.0
Formed: C-Cl in CC(=O)OCC(Cl)CC1CC1 85.7, N-H in N (ammonia) 107.2
ΔH = 190.4 - 192.9 = -2.5 kcal/mol

CC(=O)OCC(N)CCO + OO (hydrogen peroxide) → NO (hydroxylamine) + CC(=O)OCC(O)CCO
Broken: N-C in CC(=O)OCC(N)CCO 87.3, O-O in OO (hydrogen peroxide) 50.1
Formed: N-O in NO (hydroxylamine) 63.6, C-O in CC(=O)OCC(O)CCO 97.2
ΔH = 137.4 - 160.8 = -23.4 kcal/mol

CC(=O)OCC(N)CN + F (hydrogen fluoride) → NF + CC(=O)OCC(C)N
Broken: N-C in CC(=O)OCC(N)CN 87.5, F-H in F (hydrogen fluoride) 136.3
Formed: N-F in NF 69.7, C-H in CC(=O)OCC(C)N 102.5
ΔH = 223.8 - 172.2 = 51.6 kcal/mol